# Electron affinities of radicals (computed, isolated molecules, 298.15 K, ±0.5 kcal/mol)

{"radical": "[CH2]C(=O)c1cc(N(C)C)ccn1", "anion": "[CH2-]C(=O)c1cc(N(C)C)ccn1", "electron_affinity_kcal_per_mol": 43.8}